## Conformers of CC(=O)N/C(=C/C(=O)O)C1CC1, calculated (isolated molecules, atoms numbered as in the SMILES, hydrogens last, ±0.4 kJ/mol)

conformer,shape,energy above the lowest (kJ/mol)
1,C1-C2-N4-C5 -176°; C2-N4-C5-C6 -2°; C5-C6-C7-O8 -10°; C6-C7-O9-H18 179°; N4-C5-C10-C11 111°,0.00
2,C1-C2-N4-C5 6°; C2-N4-C5-C6 35°; C5-C6-C7-O8 4°; C6-C7-O9-H18 180°; N4-C5-C10-C11 50°,5.38
3,C1-C2-N4-C5 176°; C2-N4-C5-C6 7°; C5-C6-C7-O8 -160°; C6-C7-O9-H18 178°; N4-C5-C10-C11 -120°,9.18
4,C1-C2-N4-C5 -180°; C2-N4-C5-C6 -148°; C5-C6-C7-O8 -10°; C6-C7-O9-H18 179°; N4-C5-C10-C11 46°,14.54
5,C1-C2-N4-C5 -179°; C2-N4-C5-C6 -2°; C5-C6-C7-O8 11°; C6-C7-O9-H18 2°; N4-C5-C10-C11 -109°,16.29